**Geometry and vibrations, computed (gas phase, Å, at the energy minimum)**

CC#C[C@H]1NC(=O)[C@H]1C(N)=O, C7H8N2O2:

Frequencies (harmonic, cm-1): 12, 43, 54, 70, 151, 172, 206, 304, 317, 368, 377, 412, 461, 508, 515, 570, 648, 693, 713, 741, 813, 926, 953, 984, 1055, 1059, 1061, 1128, 1162, 1186, 1210, 1280, 1284, 1363, 1383, 1394, 1419, 1490, 1492, 1637, 1771, 1841, 2323, 3053, 3100, 3110, 3129, 3130, 3558, 3611, 3714
Zero-point energy: 3.965 eV
Entropy at 298.15 K (vibrations below 60 cm^-1 counted as 60): 446.1 J/(mol K)
Rotational constants (GHz): 1.494, 0.863, 0.662

19
CC#C[C@H]1NC(=O)[C@H]1C(N)=O C7H8N2O2
C 1.09 0.83 -0.50
C 0.97 -3.28 -0.19
C 0.04 1.60 0.37
H -2.48 1.43 0.55
H -2.63 0.49 2.02
N -2.06 0.90 1.30
N 0.39 1.37 -1.68
O -1.73 2.34 -1.29
C 1.06 -0.62 -0.40
H 0.53 -3.73 -1.07
C -0.72 0.84 1.43
C -0.66 1.89 -0.97
H 0.46 2.50 0.81
C 1.02 -1.83 -0.32
H 0.37 -3.55 0.68
H 0.41 1.04 -2.63
H 2.11 1.21 -0.40
H 1.97 -3.69 -0.05
O -0.14 0.27 2.34

O=C(Cc1ccccc1)C(=O)c1cccs1, C13H10O2S:

Frequencies (harmonic, cm-1): 15, 24, 37, 70, 84, 144, 160, 190, 237, 279, 360, 393, 410, 428, 478, 480, 553, 575, 579, 615, 628, 698, 710, 737, 754, 764, 780, 850, 857, 861, 880, 891, 936, 940, 958, 990, 1007, 1019, 1050, 1070, 1093, 1102, 1128, 1174, 1201, 1212, 1228, 1263, 1298, 1329, 1341, 1365, 1391, 1454, 1470, 1489, 1532, 1556, 1633, 1651, 1697, 1764, 3080, 3144, 3174, 3181, 3190, 3198, 3209, 3224, 3246, 3251
Zero-point energy: 5.317 eV
Entropy at 298.15 K (vibrations below 60 cm^-1 counted as 60): 496.4 J/(mol K)
Rotational constants (GHz): 0.812, 0.299, 0.282

26
O=C(Cc1ccccc1)C(=O)c1cccs1 C13H10O2S
O 0.19 1.67 1.95
C -0.65 -3.15 -0.57
H -0.51 -3.83 -1.41
H 1.49 1.51 -1.94
C 0.19 3.23 -2.43
C 0.69 1.49 0.85
H -1.25 4.86 -2.10
C 0.29 -1.61 1.03
C 0.45 -2.47 -0.05
H 0.38 3.34 -3.48
H -3.06 -1.95 1.48
H -2.76 -3.49 -0.43
C -2.08 -2.10 1.05
C -0.98 -1.42 1.58
O 2.63 0.46 -0.10
C 1.48 -0.84 1.56
H 1.43 -2.61 -0.48
H 2.38 -1.45 1.53
S -0.77 3.61 -0.08
H 1.29 -0.51 2.58
C 1.71 0.36 0.68
C 0.78 2.24 -1.61
H -1.11 -0.73 2.40
C 0.36 2.33 -0.30
C -1.91 -2.97 -0.02
C -0.67 4.04 -1.72

Fc1ccc([C@H]2C[C@@H]3CCC[C@H]2C3)cc1, C14H17F:

Frequencies (harmonic, cm-1): 33, 64, 92, 171, 208, 234, 284, 315, 335, 406, 420, 422, 440, 460, 508, 539, 573, 641, 695, 724, 734, 781, 812, 828, 838, 842, 863, 878, 895, 904, 924, 950, 959, 974, 979, 1001, 1034, 1040, 1070, 1071, 1086, 1112, 1122, 1135, 1162, 1177, 1183, 1220, 1238, 1258, 1265, 1281, 1292, 1300, 1314, 1323, 1330, 1338, 1357, 1364, 1376, 1381, 1396, 1401, 1450, 1486, 1490, 1495, 1503, 1516, 1552, 1641, 1658, 3022, 3023, 3035, 3037, 3042, 3046, 3066, 3068, 3070, 3075, 3083, 3088, 3095, 3174, 3194, 3213, 3214
Zero-point energy: 7.606 eV
Entropy at 298.15 K (vibrations below 60 cm^-1 counted as 60): 449.2 J/(mol K)
Rotational constants (GHz): 1.797, 0.296, 0.289

32
Fc1ccc([C@H]2C[C@@H]3CCC[C@H]2C3)cc1 C14H17F
H 1.41 0.24 1.40
H -1.34 -0.53 0.66
C -2.04 2.12 0.57
C 0.48 2.04 0.66
H 1.37 2.58 1.00
C 1.22 -1.66 -1.16
H 2.58 -2.97 -2.23
C 0.22 -2.61 0.79
H 0.78 -4.64 1.25
C -0.77 2.87 0.95
H -2.00 2.21 -1.59
C 1.91 -2.85 -1.39
H -2.24 1.35 1.32
C 0.41 0.64 1.27
C 0.36 -1.52 -0.07
H -0.71 3.80 0.37
C -0.60 0.71 -0.96
H 1.36 -0.85 -1.86
H 0.39 2.60 -1.47
H -0.45 -2.52 1.64
F 2.40 -5.05 -0.72
H -0.07 0.64 2.25
H -0.60 0.17 -1.91
C 0.90 -3.80 0.59
H -0.80 3.15 2.00
C -0.37 -0.24 0.24
H 1.50 1.27 -1.09
C 0.54 1.72 -0.84
C -1.93 1.45 -0.80
H -2.77 0.77 -0.95
H -2.90 2.79 0.59
C 1.74 -3.90 -0.51

c1n[nH]c(COCS[C@H]2CCCOC2)n1, C9H15N3O2S:

Frequencies (harmonic, cm-1): 13, 20, 28, 57, 94, 128, 169, 172, 245, 251, 263, 326, 340, 380, 415, 437, 454, 490, 549, 596, 694, 707, 723, 763, 787, 862, 874, 906, 908, 923, 945, 978, 982, 1012, 1023, 1051, 1051, 1054, 1118, 1133, 1137, 1144, 1171, 1202, 1207, 1229, 1245, 1266, 1285, 1295, 1309, 1310, 1324, 1337, 1350, 1374, 1378, 1385, 1395, 1418, 1454, 1477, 1485, 1493, 1499, 1512, 1513, 1526, 1606, 2982, 2988, 3020, 3021, 3035, 3042, 3062, 3072, 3090, 3096, 3105, 3115, 3131, 3274, 3679
Zero-point energy: 6.817 eV
Entropy at 298.15 K (vibrations below 60 cm^-1 counted as 60): 506.3 J/(mol K)
Rotational constants (GHz): 0.931, 0.250, 0.224

30
c1n[nH]c(COCS[C@H]2CCCOC2)n1 C9H15N3O2S
H -3.86 -4.70 0.27
H -1.42 1.19 -2.78
C -3.51 -3.70 0.10
H 2.13 2.77 -0.30
H 3.73 -0.19 1.86
C -2.62 -2.05 -0.81
H -0.92 -1.49 -1.95
N -3.09 -1.69 0.39
H 2.03 -0.16 2.31
H 2.21 -0.96 -0.02
C 2.78 0.29 1.66
H 0.43 2.94 0.17
C 2.37 0.09 0.20
H 3.07 1.95 3.03
N -2.86 -3.32 -1.03
C -1.08 1.10 -1.75
C 2.87 1.78 1.97
H -2.47 -0.99 -2.65
H 0.28 0.48 0.48
N -3.67 -2.75 1.00
C -1.91 -1.10 -1.72
H -1.25 2.05 -1.24
H 3.68 2.23 1.39
H -3.04 -0.79 0.83
H 3.18 0.44 -0.46
S 0.69 0.76 -1.85
O -1.82 0.14 -1.04
C 1.33 2.35 0.32
C 1.11 0.90 -0.09
O 1.65 2.45 1.69